## Computed electron affinities of radicals (isolated molecules, 298.15 K, machine-learned potential, ±2 kJ/mol)

radical: anion; electron affinity (kJ/mol)
- COC(=O)c1cccc2c1[N]CCC([N+](=O)[O-])S2: COC(=O)c1cccc2c1[N-]CCC([N+](=O)[O-])S2; 241.7
- CSc1ccc2cc(C[O])oc2c1: CSc1ccc2cc(C[O-])oc2c1; 239.9
- C=C[C](C=O)C1CO1: C=C[C-](C=O)C1CO1; 209.3
- [O]C(=O)CC(=O)c1cccc(F)c1: O=C([O-])CC(=O)c1cccc(F)c1; 385.9
- O=C(O)[CH]C(=O)c1cccc(F)c1: O=C(O)[CH-]C(=O)c1cccc(F)c1; 342.7
- [CH2]C(=O)NN1C(=O)CC(=O)NC1=O: [CH2-]C(=O)NN1C(=O)CC(=O)NC1=O; 227.9
- CC(=O)[N]N1C(=O)CC(=O)NC1=O: CC(=O)[N-]N1C(=O)CC(=O)NC1=O; 326.0
- CC(=O)NN1C(=O)[CH]C(=O)NC1=O: CC(=O)Nn1c(=O)[cH-]c(=O)[nH]c1=O; 363.7
- CC(=O)NN1C(=O)CC(=O)[N]C1=O: CC(=O)NN1C(=O)CC(=O)[N-]C1=O; 441.8
- COC(=O)C1=N[N]C(c2ccccc2)=C1: COC(=O)c1cc(-c2ccccc2)[n-]n1; 327.9
- COC(O)([SiH3])C[CH]C(=O)O: COC(O)([SiH3])C[CH-]C(=O)O; 230.8
- COC(O)([SiH3])CCC([O])=O: COC(O)([SiH3])CCC(=O)[O-]; 393.1
- C=C[C](OC(C)=N)S(C)(=O)=O: C=C[C-](OC(C)=N)S(C)(=O)=O; 217.8
- [CH2]S(=O)(=O)C(C=C)OC(C)=N: C=CC(OC(C)=N)S([CH2-])(=O)=O; 234.3
- Cc1cccc(C(=O)O[CH]C#N)c1: Cc1cccc(C(=O)O[CH-]C#N)c1; 176.4